# Enthalpies of isomers of C8H12O3, computed (gas phase, 298.15 K, ±0.9 kJ/mol)

isomer: relative enthalpy (kJ/mol)
CC(=O)O[C@@H]1C=CCC[C@H]1O: 0.0
CC(=O)O[C@@H]1C=CCC[C@@H]1O: 1.0